# Computed enthalpies of isomers (gas phase, 298.15 K)

## C12H12O (±0.02 eV)

| isomer | relative enthalpy (eV) |
| --- | --- |
| C1=CC(Cc2ccccc2)C=CO1 | 0.000 |
| C#Cc1cccc(C(=O)CCC)c1 | 0.409 |
| C#CCC(=O)CCc1ccccc1 | 0.622 |

## C12H18OS (±0.01 eV)

| isomer | relative enthalpy (eV) |
| --- | --- |
| C#C[C@@H]1CCC[C@H]2SCC[C@@]12CCO | 0.000 |
| C#C[C@@H]1CCC[C@@H]2SCC[C@]12CCO | 0.022 |
| C#C[C@@H]1CCC[C@H]2SCC[C@]12CCO | 0.102 |
| C#C[C@@H]1CCC[C@@H]2SCC[C@@]12CCO | 0.139 |

## C10H19FSi (±0.01 eV)

| isomer | relative enthalpy (eV) |
| --- | --- |
| C[Si](C)(C)[C@@H]1C=CCC[C@H]1CF | 0.000 |
| C[Si](C)(C)[C@@H]1C=CCC[C@@H]1CF | 0.053 |

## C7H12N6O2 (±0.03 eV)

| isomer | relative enthalpy (eV) |
| --- | --- |
| O=C(c1nnn(CO)n1)[C@@H]1CCNCN1 | 0.000 |
| NNc1ncnnc1O[C@@H](O)[C@H]1CCN1 | 0.779 |
| NC(=O)Cn1nnc2c1[C@@H](N(N)CO)C2 | 1.507 |
| NN[C@@H]1COc2nn(C/C=N/O)nc2C1 | 2.037 |
| CN[C@@]1(/C=N/O)Nc2nonc2CN1C | 2.557 |

## C6H14O4S (±0.02 eV)

| isomer | relative enthalpy (eV) |
| --- | --- |
| COCC[C@@H](CO)S(C)(=O)=O | 0.000 |
| CCCOCOCS(C)(=O)=O | 0.231 |
| C[S@@](=O)COCOCCCO | 0.915 |
| COCCOCOC[S@@](C)=O | 1.444 |

## C8H8F3N3O (±0.03 eV)

| isomer | relative enthalpy (eV) |
| --- | --- |
| NC(=O)c1cccc(NNC(F)(F)F)c1 | 0.000 |
| FC(F)(F)OC1(/C=C/c2ncn[nH]2)CC1 | 1.378 |

## C9H12N2OS (±0.02 eV)

| isomer | relative enthalpy (eV) |
| --- | --- |
| NCCC(=O)Nc1cccc(S)c1 | 0.000 |
| NCc1cccc(NC(=O)CS)c1 | 0.132 |

## C7H11NO3 (±0.02 eV)

| isomer | relative enthalpy (eV) |
| --- | --- |
| CC(=O)NC/C=C\CC(=O)O | 0.000 |
| CC(=O)N1CCO[C@@H](C=O)C1 | 1.003 |
| CC(=O)OCC(=O)/C=C/CN | 1.038 |
| C=C(N)CO/C=C\OC(C)=O | 1.813 |
| CC(=O)OC[C@@H](N=O)C1CC1 | 3.356 |
| O=C[C@@H](C[N+](=O)[O-])C1CCC1 | 4.202 |